**Bonds broken and formed, computed (isolated molecules, 298.15 K, bond dissociation enthalpies in kcal/mol, ±0.5 kcal/mol)**

C=CCOC=CC(C)C + Br (hydrogen bromide) → C=CCBr + CC(C)C=CO; broken C-O in C=CCOC=CC(C)C 47.1, Br-H in Br (hydrogen bromide) 87.2; formed C-Br in C=CCBr 56.1, O-H in CC(C)C=CO 82.0; ΔH 134.3 - 138.1 = -3.8 kcal/mol